# Bonds broken and formed, calculated (isolated molecules, 298.15 K, bond dissociation enthalpies in kcal/mol, ±0.5 kcal/mol)

COCOC(=S)CC1CCC1 + Cl (hydrogen chloride) -> S=C(Cl)CC1CCC1 + COCO: ΔH 11.0 kcal/mol
  broken: C-O in COCOC(=S)CC1CCC1 92.4, Cl-H in Cl (hydrogen chloride) 103.0
  formed: C-Cl in S=C(Cl)CC1CCC1 79.4, O-H in COCO 105.0